Computed bond lengths and angles of C=C([C@H]1CO1)N(C)C (isolated molecules, atoms numbered as in the SMILES, hydrogens last)

{"bond": "C1=C2", "length_angstrom": 1.340}
{"bond": "C2-C3", "length_angstrom": 1.492}
{"bond": "C3-C4", "length_angstrom": 1.467}
{"bond": "C4-O5", "length_angstrom": 1.427}
{"bond": "C2-N6", "length_angstrom": 1.399}
{"bond": "N6-C7", "length_angstrom": 1.455}
{"bond": "N6-C8", "length_angstrom": 1.446}
{"bond": "O5-C3", "length_angstrom": 1.420}

{"angle": "C1-C2-C3", "value_degrees": 120.4}
{"angle": "C1-C2-N6", "value_degrees": 125.5}
{"angle": "C3-C2-N6", "value_degrees": 113.9}
{"angle": "C2-C3-C4", "value_degrees": 121.8}
{"angle": "C2-C3-O5", "value_degrees": 116.8}
{"angle": "C4-C3-O5", "value_degrees": 59.2}
{"angle": "C3-C4-O5", "value_degrees": 58.7}
{"angle": "C4-O5-C3", "value_degrees": 62.0}
{"angle": "C2-N6-C7", "value_degrees": 115.4}
{"angle": "C2-N6-C8", "value_degrees": 115.6}
{"angle": "C7-N6-C8", "value_degrees": 112.1}